Calculated positions (Å), relaxed molecules. Atoms in no particular order

H1: at (-1.599, 0.360, 0.107)
C2: at (1.952, -1.266, 1.779)
H3: at (-1.231, -0.506, -3.522)
H4: at (-4.375, -0.804, -1.630)
C5: at (-2.444, 0.019, -1.832)
C6: at (0.195, -1.246, -1.514)
H7: at (1.996, -2.344, 1.849)
C8: at (1.835, 1.499, 1.608)
H9: at (-1.165, 1.211, -3.069)
H10: at (-3.461, -1.247, -3.175)
C11: at (1.347, 0.725, 0.567)
Cl12: at (-2.220, 2.472, -0.681)
C13: at (-2.434, 0.698, -0.502)
C14: at (2.446, -0.498, 2.820)
H15: at (-3.368, 0.542, 0.028)
H16: at (1.016, -2.623, -0.238)
C17: at (2.386, 0.895, 2.738)
H18: at (1.791, 2.578, 1.546)
O19: at (-0.031, 0.029, -1.913)
C20: at (0.865, -1.564, -0.397)
H21: at (-0.182, -2.018, -2.176)
C22: at (-3.481, -0.718, -2.231)
H23: at (2.874, -0.966, 3.694)
N24: at (3.295, 2.348, 4.681)
H25: at (0.933, 1.207, -0.304)
C26: at (1.391, -0.676, 0.638)
C27: at (-1.221, 0.196, -2.684)
C28: at (2.889, 1.700, 3.813)

SMILES: C=C(CCl)CO/C=C\c1ccc(C#N)cc1

H1: at (-1.500, -0.914, 0.266)
H2: at (1.340, 1.604, 0.386)
C3: at (-1.299, -0.419, -0.678)
C4: at (0.095, 0.181, -0.722)
O5: at (0.988, -1.998, -0.050)
H6: at (2.129, -0.502, -0.933)
H7: at (0.146, 0.874, -1.566)
Cl8: at (-2.561, 0.828, -0.909)
C9: at (0.483, 0.950, 0.518)
C10: at (1.121, -0.930, -0.965)
H11: at (-1.434, 0.918, 1.609)
H12: at (0.984, -1.619, 0.834)
H13: at (-0.194, 2.097, 2.267)
H14: at (0.971, -1.357, -1.956)
O15: at (0.562, 0.185, 1.737)
H16: at (-1.428, -1.139, -1.480)
C17: at (-0.404, 1.241, 1.641)

SMILES: OC[C@@H](CCl)[C@H]1CO1

C1: at (-0.133, -0.909, -1.249)
C2: at (-0.374, 0.388, 0.986)
H3: at (-0.101, 2.576, 0.793)
H4: at (2.007, -1.984, 0.352)
O5: at (-1.043, -0.862, -2.028)
H6: at (1.781, -1.272, -2.227)
N7: at (1.226, -1.062, -1.414)
H8: at (-2.268, 1.452, 1.443)
H9: at (-0.424, -1.752, 0.745)
C10: at (-0.404, 1.694, 0.250)
C11: at (1.535, -1.076, -0.016)
H12: at (-0.138, 1.691, -0.796)
C13: at (-1.692, 1.024, 0.638)
C14: at (0.027, -0.873, 0.283)
H15: at (-2.263, 0.564, -0.154)
H16: at (-0.076, 0.432, 2.025)
F17: at (2.338, -0.030, 0.368)

SMILES: O=C1N[C@@H](F)[C@H]1C1CC1

C1: at (-0.644, 0.609, -0.786)
H2: at (-3.641, 0.045, 0.775)
H3: at (3.451, -0.320, 0.527)
H4: at (-0.774, -1.919, 0.435)
H5: at (-3.201, 1.269, -0.540)
H6: at (-2.001, -1.459, 1.629)
C7: at (-1.634, 0.016, 0.118)
H8: at (2.136, -0.934, -1.599)
C9: at (1.866, -0.144, -0.905)
H10: at (3.728, 0.901, -0.707)
H11: at (-0.379, -0.747, 1.676)
C12: at (-2.895, 0.469, 0.118)
C13: at (2.965, 0.451, -0.071)
H14: at (2.575, 1.214, 0.597)
C15: at (0.615, 0.232, -0.850)
H16: at (-0.986, 1.407, -1.437)
C17: at (-1.179, -1.092, 1.019)

SMILES: C=C(C)C=C=CC